## Vibrations (calculated, gas phase, harmonic)

### COC[C@H]1[C@@H]2CCC[C@@H]21, C8H14O

Harmonic vibrations (cm^-1): 72, 95, 109, 221, 239, 270, 286, 316, 374, 521, 635, 637, 810, 835, 864, 894, 908, 944, 965, 984, 1006, 1038, 1055, 1079, 1099, 1113, 1150, 1178, 1184, 1189, 1210, 1214, 1235, 1260, 1276, 1311, 1318, 1340, 1350, 1364, 1415, 1474, 1489, 1496, 1499, 1500, 1511, 1519, 1524, 2963, 2989, 2998, 3040, 3042, 3042, 3063, 3085, 3088, 3114, 3138, 3156, 3169, 3180
Zero-point energy: 130.7 kcal/mol
Entropy at 298.15 K (vibrations below 60 cm^-1 counted as 60): 390.6 J/(mol K)
Rotational constants (GHz): 4.444, 0.814, 0.757

### CC(C)/C=C/C=C/C=C\C(F)F, C10H14F2

Harmonic vibrations (cm^-1): 23, 30, 54, 67, 95, 139, 198, 212, 229, 234, 261, 303, 323, 381, 432, 448, 457, 544, 553, 563, 679, 776, 840, 864, 892, 932, 952, 965, 975, 995, 1018, 1023, 1080, 1129, 1133, 1136, 1158, 1202, 1207, 1245, 1265, 1306, 1324, 1333, 1346, 1371, 1374, 1393, 1400, 1419, 1470, 1494, 1496, 1509, 1517, 1641, 1695, 1701, 3029, 3031, 3036, 3102, 3107, 3116, 3118, 3120, 3126, 3138, 3145, 3154, 3172, 3194
Zero-point energy: 136.4 kcal/mol
Entropy at 298.15 K (vibrations below 60 cm^-1 counted as 60): 491.1 J/(mol K)
Rotational constants (GHz): 2.756, 0.214, 0.212

### CC(C)/C=C/C=C\C=C/C(F)F, C10H14F2

Harmonic vibrations (cm^-1): 22, 28, 39, 66, 108, 146, 161, 196, 228, 239, 267, 321, 348, 406, 424, 459, 461, 521, 570, 608, 723, 765, 813, 865, 870, 932, 963, 964, 976, 976, 999, 1013, 1081, 1081, 1133, 1136, 1154, 1197, 1209, 1253, 1272, 1290, 1333, 1346, 1358, 1371, 1380, 1401, 1420, 1433, 1486, 1494, 1496, 1509, 1517, 1625, 1694, 1696, 3030, 3030, 3035, 3102, 3107, 3116, 3118, 3120, 3130, 3154, 3163, 3180, 3191, 3198
Zero-point energy: 136.5 kcal/mol
Entropy at 298.15 K (vibrations below 60 cm^-1 counted as 60): 489.3 J/(mol K)
Rotational constants (GHz): 3.107, 0.222, 0.219